Calculated hydration of the carbonyl group with O by substituent (gas phase, 298.15 K, machine-learned potential, ±0.03 eV)

{"substituent": "4-pyridyl", "molecule": "O=CC(CO)c1ccncc1", "product": "OCC(c1ccncc1)C(O)O", "reaction_enthalpy_ev": -0.346}
{"substituent": "fluoro", "molecule": "O=CC(F)CO", "product": "OCC(F)C(O)O", "reaction_enthalpy_ev": -0.474}
{"substituent": "H", "molecule": "O=CCCO", "product": "OCCC(O)O", "reaction_enthalpy_ev": -0.324}
{"substituent": "dimethylamino", "molecule": "CN(C)C(C=O)CO", "product": "CN(C)C(CO)C(O)O", "reaction_enthalpy_ev": -0.356}
{"substituent": "chloro", "molecule": "O=CC(Cl)CO", "product": "OCC(Cl)C(O)O", "reaction_enthalpy_ev": -0.423}
{"substituent": "methyl", "molecule": "CC(C=O)CO", "product": "CC(CO)C(O)O", "reaction_enthalpy_ev": -0.346}
{"substituent": "carboxymethyl", "molecule": "O=CC(CO)CC(=O)O", "product": "O=C(O)CC(CO)C(O)O", "reaction_enthalpy_ev": -0.344}
{"substituent": "2-hydroxyethyl", "molecule": "O=CC(CO)CCO", "product": "OCCC(CO)C(O)O", "reaction_enthalpy_ev": -0.288}